Computed reaction energies (gas phase, 298.15 K, from a machine-learned potential, ±0.7 kcal/mol):

{"reaction": "CC(=O)OCC(=O)C=CCF + O -> CC(=O)OCC(=O)CC(O)CF", "type": "addition of water to the C=C bond", "heat_of_reaction_kcal_per_mol": -10.8}
{"reaction": "CC(=O)OCC(=O)C=CCF + C=CC=C -> CC(=O)OCC(=O)C1CC=CCC1CF", "type": "Diels-Alder reaction with 1,3-butadiene", "heat_of_reaction_kcal_per_mol": -40.5}
{"reaction": "CC(=O)OCC(=O)C=CCF + C#N -> CC(=O)OCC(O)(C#N)C=CCF", "type": "addition of hydrogen cyanide to the carbonyl group", "heat_of_reaction_kcal_per_mol": -8.9}
{"reaction": "CC(=O)OCC(=O)C=CCF + Br -> CC(=O)OCC(=O)C(Br)CCF", "type": "addition of hydrogen bromide to the C=C bond", "heat_of_reaction_kcal_per_mol": -14.6}
{"reaction": "CC(=O)OCC(=O)C=CCF + [H][H] -> CC(=O)OCC(=O)CCCF", "type": "hydrogenation of the C=C bond", "heat_of_reaction_kcal_per_mol": -30.0}
{"reaction": "CC(=O)OCC(=O)C=CCF + O -> CC(=O)OCC(O)(O)C=CCF", "type": "hydration of the carbonyl group", "heat_of_reaction_kcal_per_mol": -5.3}
{"reaction": "CC(=O)OCC(=O)C=CCF + C -> CC(=O)OCC=O + CC=CCF", "type": "exchange of groups with methane", "heat_of_reaction_kcal_per_mol": 10.4}
{"reaction": "CC(=O)OCC(=O)C=CCF + CN -> CN=C(C=CCF)COC(C)=O + O", "type": "imine formation with methylamine", "heat_of_reaction_kcal_per_mol": 0.3}
{"reaction": "CC(=O)OCC(=O)C=CCN + O -> CC(=O)OCC(=O)CC(O)CN", "type": "addition of water to the C=C bond", "heat_of_reaction_kcal_per_mol": -12.8}
{"reaction": "CC(=O)OCC(=O)C=CCN + ClCl -> NCC=CC(=O)COC(=O)CCl + Cl", "type": "chlorination of a saturated carbon", "heat_of_reaction_kcal_per_mol": -22.8}
{"reaction": "CC(=O)OCC(=O)C=CCN + BrBr -> CC(=O)OCC(=O)C(Br)C(Br)CN", "type": "addition of bromine to the C=C bond", "heat_of_reaction_kcal_per_mol": -26.5}
{"reaction": "CC(=O)OCC(=O)C=CCN + CO -> COC(O)(C=CCN)COC(C)=O", "type": "addition of methanol to the carbonyl group", "heat_of_reaction_kcal_per_mol": -6.2}
{"reaction": "CC(=O)OCC(=O)C=CCN + C=CC=C -> CC(=O)OCC(=O)C1CC=CCC1CN", "type": "Diels-Alder reaction with 1,3-butadiene", "heat_of_reaction_kcal_per_mol": -40.6}
{"reaction": "CC(=O)OCC(=O)C=CCN + [H][H] -> CC(=O)OCC(=O)CCCN", "type": "hydrogenation of the C=C bond", "heat_of_reaction_kcal_per_mol": -29.4}
{"reaction": "CC(=O)OCC(=O)C=CCN + O -> CC(=O)OCC(=O)C(O)CCN", "type": "addition of water to the C=C bond", "heat_of_reaction_kcal_per_mol": -10.7}
{"reaction": "CC(=O)OCC(=O)C=CCN + Cl -> CC(=O)OCC(=O)C(Cl)CCN", "type": "addition of hydrogen chloride to the C=C bond", "heat_of_reaction_kcal_per_mol": -11.8}
{"reaction": "CC(=O)OCC=CC(=O)CC#N + CN -> CN=C(C=CCOC(C)=O)CC#N + O", "type": "imine formation with methylamine", "heat_of_reaction_kcal_per_mol": -1.5}
{"reaction": "CC(=O)OCC=CC(=O)CC#N + [H][H] -> CC(=O)OCC=CC(O)CC#N", "type": "hydrogenation of the C=O bond", "heat_of_reaction_kcal_per_mol": -15.3}
{"reaction": "CC(=O)OCC=CC(=O)CC#N + NO -> CC(=O)OCC=CC(CC#N)=NO + O", "type": "oxime formation", "heat_of_reaction_kcal_per_mol": -12.1}
{"reaction": "CC(=O)OCC=CC(=O)CC#N + O -> CC(=O)OCC(O)CC(=O)CC#N", "type": "addition of water to the C=C bond", "heat_of_reaction_kcal_per_mol": -12.8}
{"reaction": "CC(=O)OCC=CC(=O)CC#N + Cl -> CC(=O)OCCC(Cl)C(=O)CC#N", "type": "addition of hydrogen chloride to the C=C bond", "heat_of_reaction_kcal_per_mol": -14.0}
{"reaction": "CC(=O)OCC=CC(=O)CC#N + C -> CC=CCOC(C)=O + N#CCC=O", "type": "exchange of groups with methane", "heat_of_reaction_kcal_per_mol": 11.0}
{"reaction": "CC(=O)OCC=CC(=O)CC#N + Br -> CC(=O)OCCC(Br)C(=O)CC#N", "type": "addition of hydrogen bromide to the C=C bond", "heat_of_reaction_kcal_per_mol": -15.1}
{"reaction": "CC(=O)OCC=CC(=O)CC#N + O -> CC(=O)O + N#CCC(=O)C=CCO", "type": "hydrolysis of the C(=O)-O bond", "heat_of_reaction_kcal_per_mol": 3.5}